A relaxed molecule: calculated positions (Å); atoms in no particular order

atom x y z
C1 -0.08 1.28 0.19
H2 -2.57 -0.83 1.25
H3 -0.13 -0.80 0.72
H4 -3.57 -0.96 -2.13
H5 2.54 -0.53 -1.95
S6 2.44 0.25 0.26
C7 -0.68 0.11 0.95
H8 0.29 0.28 2.59
C9 -2.13 -0.09 0.58
H10 -0.76 2.09 -0.05
H11 3.03 -1.75 -0.74
C12 2.30 -0.98 -0.99
H13 1.29 -1.38 -0.99
C14 -2.28 -0.59 -0.83
O15 3.71 0.91 0.12
O16 2.10 -0.36 1.52
O17 -3.56 -0.60 -1.23
H18 -2.71 0.83 0.70
H19 1.58 2.30 -0.65
O20 -0.63 0.37 2.34
O21 -1.37 -0.97 -1.53
C22 1.20 1.42 -0.14

Bonds of each atom but hydrogen, with their lengths:
C1: C7 1.52, H10 1.08, C22 1.33
S6: C12 1.76, O15 1.44, O16 1.44, C22 1.75
C7: C1 1.52, H3 1.09, C9 1.51, O20 1.41
C9: H2 1.09, C7 1.51, C14 1.50, H18 1.09
C12: H5 1.09, S6 1.76, H11 1.09, H13 1.09
C14: C9 1.50, O17 1.34, O21 1.21
O15: S6 1.44
O16: S6 1.44
O17: H4 0.97, C14 1.34
O20: C7 1.41, H8 0.96
O21: C14 1.21
C22: C1 1.33, S6 1.75, H19 1.09

Double bonds: C1=C22, S6=O15, S6=O16, C14=O21

SMILES: CS(=O)(=O)/C=C\[C@@H](O)CC(=O)O

Atoms in the order of the SMILES: C12, S6, O16, O15, C22, C1, C7, O20, C9, C14, O21, O17